Distorted molecules: calculated positions (bohr), displacements from the relaxed shape (bohr), forces (hartree/bohr, ±0.00018) and work on the way back, half of force times distance (hartree); atoms in the order of the SMILES, hydrogens last

O=Cc1cc(CC(=O)O)on1:

atom  x (bohr)  y (bohr)  z (bohr)  dx (bohr)  dy (bohr)  dz (bohr)  Fx (hartree/bohr)  Fy (hartree/bohr)  Fz (hartree/bohr)  work (hartree)
O1    -1.395    -6.740    -3.405    -0.009     0.049      0.000      0.0057             -0.0039            -0.0026            0.0001
C2    -2.731    -5.623    -1.944    0.015      -0.013     0.054      -0.0100            0.0071             0.0004             0.0001
C3    -2.162    -3.005    -1.119    -0.034     0.028      0.018      0.0054             -0.0156            0.0010             0.0003
C4    0.017     -1.542    -1.662    -0.005     -0.010     0.037      0.0201             -0.0408            -0.0431            0.0006
C5    -0.475    0.551     -0.461    -0.056     -0.075     -0.056     0.0230             0.0849             0.0465             0.0051
C6    1.017     2.963     0.014     0.013      -0.050     0.085      0.0011             0.0174             -0.0682            0.0033
C7    2.447     3.163     2.407     0.049      0.049      -0.016     -0.0218            -0.0531            0.0089             0.0019
O8    2.573     1.442     3.891     0.014      0.017      -0.031     0.0032             -0.0043            0.0059             0.0001
O9    3.501     5.323     2.769     0.016      -0.068     0.033      -0.0099            0.0476             -0.0549            0.0026
O10   -2.670    0.555     0.842     -0.020     0.089      0.012      0.0027             -0.0341            -0.0144            0.0016
N11   -3.704    -1.857    0.401     0.015      0.002      0.041      -0.0201            0.0104             0.0091             0.0000
H12   -4.509    -6.434    -1.224    0.021      -0.050     0.044      0.0025             0.0009             0.0017             0.0000
H13   1.620     -2.033    -2.935    0.010      -0.010     -0.070     -0.0186            0.0058             0.0177             0.0007
H14   2.423     3.270     -1.660    0.034      0.049      -0.080     -0.0219            -0.0077            0.0302             0.0018
H15   -0.277    4.620     -0.213    -0.020     -0.017     -0.033     0.0090             -0.0127            0.0062             0.0001
H16   4.305     5.311     4.292     -0.060     -0.023     -0.040     0.0295             -0.0020            0.0557             0.0020

Sum of the work: 0.0204 hartree. Energy above the relaxed shape: 0.0203 hartree

C[Si](C)(C)CC(=O)SCc1ccc(F)cc1:

atom  x (bohr)  y (bohr)  z (bohr)  dx (bohr)  dy (bohr)  dz (bohr)  Fx (hartree/bohr)  Fy (hartree/bohr)  Fz (hartree/bohr)  work (hartree)
C1    -2.569    0.092     -1.928    0.022      -0.193     0.030      -0.0328            0.0698             -0.0885            0.0084
Si2   -4.145    -0.630    0.844     0.001      0.220      -0.148     -0.0427            -0.0736            0.0616             0.0127
C3    -4.205    1.558     3.542     -0.079     -0.124     0.108      0.0886             0.0721             -0.0539            0.0109
C4    -7.590    -1.727    0.390     -0.162     0.225      0.060      0.1370             -0.1656            0.0324             0.0288
C5    -2.320    -3.681    2.189     0.023      -0.002     -0.110     -0.0408            0.0395             0.1005             0.0060
C6    0.275     -2.825    2.515     -0.132     0.267      0.098      0.0357             -0.0456            -0.0120            0.0090
O7    1.430     -1.728    4.139     0.058      -0.001     0.161      -0.0208            -0.0006            -0.0207            0.0023
S8    2.048     -4.553    -0.290    -0.120     -0.076     -0.189     0.0005             0.0297             0.0253             0.0035
C9    4.839     -2.780    0.186     -0.231     -0.107     -0.032     0.0611             0.0483             0.0266             0.0101
C10   5.089     -0.067    -0.997    0.269      0.001      -0.121     -0.0450            -0.0085            0.2748             0.0227
C11   4.869     0.296     -3.248    0.045      0.011      0.240      -0.0057            -0.1098            -0.2355            0.0290
C12   4.404     2.375     -4.472    -0.105     -0.296     0.060      -0.0185            0.2180             -0.0775            0.0336
C13   4.180     4.821     -3.034    -0.008     0.120      -0.119     0.0254             -0.2080            0.0552             0.0159
F14   4.069     6.991     -3.741    0.195      -0.027     0.169      -0.0117            0.1210             -0.0645            0.0082
C15   4.336     4.414     -0.392    0.155      -0.015     -0.073     -0.0217            0.0731             -0.0219            0.0014
C16   4.480     2.293     0.774     -0.020     0.270      0.081      0.0462             -0.1523            -0.0872            0.0246
H17   -3.708    1.993     -2.874    -0.010     0.178      -0.083     0.0244             -0.0511            0.0236             0.0056
H18   -2.450    -1.249    -3.527    -0.027     -0.033     -0.166     -0.0022            0.0031             0.0153             0.0013
H19   -0.822    0.958     -1.652    -0.126     -0.050     -0.068     0.0374             0.0082             0.0060             0.0028
H20   -4.993    3.307     2.703     0.048      -0.081     -0.024     -0.0063            -0.0043            0.0089             0.0001
H21   -2.185    2.391     4.218     0.006      0.237      0.256      -0.0413            -0.0273            -0.0178            0.0056
H22   -5.114    1.091     5.137     0.004      0.004      -0.002     -0.0387            -0.0228            0.0533             0.0002
H23   -8.545    -0.590    -0.479    0.052      -0.193     -0.128     -0.1225            0.1420             -0.0732            0.0122
H24   -8.213    -2.777    2.014     0.106      -0.068     -0.015     -0.0131            0.0109             0.0093             0.0011
H25   -7.730    -3.307    -1.210    -0.284     0.121      -0.102     0.0168             0.0220             0.0306             0.0026
H26   -3.037    -4.347    4.440     -0.005     -0.307     0.231      0.0137             0.0288             -0.0619            0.0116
H27   -2.549    -5.367    1.230     0.148      -0.039     0.116      0.0033             -0.0286            -0.0307            0.0010
H28   5.603     -2.569    2.232     0.068      0.044      0.015      -0.0320            -0.0077            -0.0242            0.0014
H29   6.539     -3.564    -0.552    0.042      0.212      0.222      0.0059             -0.0286            -0.0169            0.0048
H30   4.836     -1.518    -4.820    -0.221     -0.191     -0.094     0.0058             0.0417             0.0498             0.0070
H31   4.420     2.932     -6.641    -0.086     -0.040     -0.091     -0.0013            -0.0326            0.0442             0.0013
H32   4.058     5.821     0.966     0.131      -0.245     0.094      -0.0030            0.0422             0.0051             0.0051
H33   4.635     1.936     2.631     0.175      0.178      -0.086     -0.0017            -0.0037            0.0640             0.0032

Sum of the work: 0.2940 hartree. Energy above the relaxed shape: 0.3003 hartree